Computed electron affinities of radicals (isolated molecules, 298.15 K, from a machine-learned potential, ±0.02 eV)

radical: anion | electron affinity (eV)
O=CC1=CC(=O)[N]C=C1: O=Cc1cc[n-]c(=O)c1 | 3.170